Enthalpies of isomers (calculated, isolated molecules, 298.15 K):

**C8H10O2 (±0.02 eV)**

isomer: enthalpy above the lowest of these (eV)
CC(O)(O)c1ccccc1: 0.000
OC(O)Cc1ccccc1: 0.120
COc1ccccc1OC: 1.339
c1cc2c(o1)CCCCO2: 1.367
CC(=O)C/C=C/C=C/C=O: 1.472
C/C(=C\CO)c1ccco1: 1.550
C=CCCC(=O)/C=C/C=O: 1.824
C=CC/C=C/C(=O)CC=O: 1.877
C#CCC(=O)CCC(C)=O: 2.018
C#CC/C=C/CC(=O)OC: 2.479
C=C(C)CC#COC(C)=O: 2.769
C#CCC(=O)OCC1CC1: 2.789

**C17H17N (±0.012 eV)**

C=C(/C=C/c1ccc(C)cc1)c1ccc(N)cc1: 0.000
C=C(/C=C\c1ccc(C)cc1)c1ccc(N)cc1: 0.122

**C10H17FO (±0.01 eV)**

CC(C)(C)[C@@H]1CCC(=O)[C@@H](F)C1: 0.000
CC(C)(C)[C@@H]1CCC(=O)[C@H](F)C1: 0.122

**C4H8FNS (±0.007 eV)**

CSC/C=N/CF: 0.000
CSC/C=N\CF: 0.245

**C16H27NO2S2 (±0.013 eV)**

O=C(O)[C@@H]1CCC[C@@H]2SCCN[C@@H](CC[C@H]3CCCS3)[C@@H]21: 0.000
O=C(O)[C@@H]1CCC[C@@H]2SCCN[C@@H](CC[C@H]3CCCS3)[C@H]21: 0.021
O=C(O)[C@@H]1CCC[C@@H]2SCCN[C@@H](CC[C@@H]3CCCS3)[C@@H]21: 0.047
O=C(O)[C@@H]1CCC[C@@H]2SCCN[C@H](CC[C@@H]3CCCS3)[C@@H]21: 0.095

**C12H14O3 (±0.011 eV)**

C=CO[C@@H](/C=C/CC(C)=O)c1ccco1: 0.000
C=CO[C@@H](/C=C\CC(C)=O)c1ccco1: 0.056